**Conformers of COCSCBr (computed, gas phase, atoms numbered as in the SMILES, hydrogens last, ±0.4 kJ/mol)**

conformer: shape | ΔE (kJ/mol)
1: C1-O2-C3-S4 73°; O2-C3-S4-C5 63°; C3-S4-C5-Br6 71° | 0.00
2: C1-O2-C3-S4 68°; O2-C3-S4-C5 61°; C3-S4-C5-Br6 -90° | 7.27
3: C1-O2-C3-S4 -174°; O2-C3-S4-C5 62°; C3-S4-C5-Br6 67° | 7.46
4: C1-O2-C3-S4 67°; O2-C3-S4-C5 -99°; C3-S4-C5-Br6 -70° | 9.92
5: C1-O2-C3-S4 71°; O2-C3-S4-C5 66°; C3-S4-C5-Br6 179° | 12.74

13
COCSCBr conformer 1, 0.00 kJ/mol
C -1.650 -1.086 0.396
O -1.166 0.079 -0.248
C -0.322 0.837 0.564
S 1.319 0.108 0.829
C 1.881 0.153 -0.857
Br 2.279 1.947 -1.531
H -2.211 -0.822 1.296
H -0.830 -1.753 0.669
H -2.308 -1.584 -0.308
H -0.187 1.799 0.077
H -0.738 0.981 1.566
H 2.805 -0.409 -0.926
H 1.128 -0.250 -1.525

13
COCSCBr conformer 2, 7.27 kJ/mol
C 0.633 -0.930 1.524
O 0.922 -0.793 0.144
C -0.182 -0.983 -0.677
S -1.477 0.289 -0.558
C -0.529 1.710 -1.057
Br 0.366 2.663 0.400
H 1.578 -0.834 2.048
H 0.197 -1.911 1.730
H -0.052 -0.151 1.861
H -0.703 -1.922 -0.459
H 0.190 -1.001 -1.698
H -1.197 2.436 -1.504
H 0.254 1.427 -1.752

13
COCSCBr conformer 3, 7.46 kJ/mol
C -2.074 0.097 0.085
O -0.847 -0.148 -0.574
C 0.005 -0.929 0.222
S 1.608 -1.086 -0.553
C 2.068 0.631 -0.563
Br 2.380 1.402 1.209
H -2.600 -0.838 0.296
H -2.677 0.705 -0.582
H -1.914 0.634 1.024
H 0.131 -0.477 1.211
H -0.374 -1.949 0.341
H 3.003 0.722 -1.104
H 1.292 1.237 -1.014

13
COCSCBr conformer 4, 9.92 kJ/mol
C 0.897 -1.432 -0.578
O 1.635 -0.636 0.323
C 1.034 0.591 0.603
S -0.532 0.506 1.527
C -1.719 0.673 0.212
Br -1.802 2.455 -0.598
H 1.516 -2.290 -0.821
H 0.671 -0.879 -1.496
H -0.034 -1.778 -0.124
H 0.836 1.169 -0.305
H 1.728 1.135 1.237
H -2.702 0.490 0.632
H -1.529 -0.004 -0.612